Enthalpies of homolysis, calculated (gas phase, 298.15 K, from a machine-learned potential, ±0.5 kcal/mol)

**CC(=O)NCC=CC(=O)COC(C)=O**

| bond | radicals formed | enthalpy of homolysis (kcal/mol) |
| --- | --- | --- |
| C-H | CC(=O)N[CH]C=CC(=O)COC(C)=O + hydrogen atom ([H]) | 77.4 |
| C-N | CC([NH])=O + [CH2]C=CC(=O)COC(C)=O | 79.4 |
| C-O | [CH2]C(=O)C=CCNC(C)=O + CC([O])=O | 82.3 |
| C-C | CC(=O)NCC=C[C]=O + [CH2]OC(C)=O | 82.6 |
| C-C | methyl radical ([CH3]) + CC(=O)OCC(=O)C=CCN[C]=O | 89.6 |
| C-H | CC(=O)NCC=CC(=O)[CH]OC(C)=O + hydrogen atom ([H]) | 90.2 |
| C-C | [CH2]NC(C)=O + [CH]=CC(=O)COC(C)=O | 95.5 |
| C-C | CC(=O)NCC=CC(=O)CO[C]=O + methyl radical ([CH3]) | 97.0 |
| C-C | [CH]=CCNC(C)=O + CC(=O)OC[C]=O | 98.3 |
| C-N | acetyl radical (C[C]=O) + CC(=O)OCC(=O)C=CC[NH] | 98.5 |
| C-H | [CH2]C(=O)NCC=CC(=O)COC(C)=O + hydrogen atom ([H]) | 99.0 |
| C-H | [CH2]C(=O)OCC(=O)C=CCNC(C)=O + hydrogen atom ([H]) | 99.3 |
| C-O | CC(=O)NCC=CC(=O)C[O] + acetyl radical (C[C]=O) | 101.0 |
| C-H | CC(=O)NCC=[C]C(=O)COC(C)=O + hydrogen atom ([H]) | 107.1 |
| C-H | CC(=O)NC[C]=CC(=O)COC(C)=O + hydrogen atom ([H]) | 107.7 |
| N-H | CC(=O)[N]CC=CC(=O)COC(C)=O + hydrogen atom ([H]) | 107.9 |

**NC(=O)C[SiH2]Br**

| bond | radicals formed | enthalpy of homolysis (kcal/mol) |
| --- | --- | --- |
| C-Si | [CH2]C(N)=O + [SiH2]Br | 86.4 |
| C-C | N[C]=O + [CH2][SiH2]Br | 86.6 |
| Si-H | NC(=O)C[SiH]Br + hydrogen atom ([H]) | 91.8 |
| C-H | NC(=O)[CH][SiH2]Br + hydrogen atom ([H]) | 96.5 |
| Br-Si | NC(=O)C[SiH2] + bromine atom ([Br]) | 97.1 |
| C-N | amino radical ([NH2]) + O=[C]C[SiH2]Br | 99.6 |
| N-H | [NH]C(=O)C[SiH2]Br + hydrogen atom ([H]) | 112.7 |

**CC(C)c1ccncc1C(N)=O**

| bond | radicals formed | enthalpy of homolysis (kcal/mol) |
| --- | --- | --- |
| C-C | methyl radical ([CH3]) + C[CH]c1ccncc1C(N)=O | 77.0 |
| C-H | C[C](C)c1ccncc1C(N)=O + hydrogen atom ([H]) | 88.9 |
| C-N | CC(C)c1ccncc1[C]=O + amino radical ([NH2]) | 97.4 |
| C-C | isopropyl radical (C[CH]C) + NC(=O)c1[c]ccnc1 | 98.4 |
| C-C | CC(C)c1[c]cncc1 + N[C]=O | 99.2 |
| C-H | [CH2]C(C)c1ccncc1C(N)=O + hydrogen atom ([H]) | 101.3 |
| C-H | CC(C)c1ccn[c]c1C(N)=O + hydrogen atom ([H]) | 105.2 |
| C-H | CC(C)c1c[c]ncc1C(N)=O + hydrogen atom ([H]) | 107.6 |
| N-H | CC(C)c1ccncc1C([NH])=O + hydrogen atom ([H]) | 111.5 |
| C-H | CC(C)c1[c]cncc1C(N)=O + hydrogen atom ([H]) | 112.4 |

**CSc1ccc(Br)[nH]1**

| bond | radicals formed | enthalpy of homolysis (kcal/mol) |
| --- | --- | --- |
| C-S | methyl radical ([CH3]) + [S]c1ccc(Br)[nH]1 | 55.9 |
| N-H | CSC1=CC=C(Br)[N]1 + hydrogen atom ([H]) | 81.3 |
| C-Br | CSc1cc[c][nH]1 + bromine atom ([Br]) | 84.2 |
| C-S | C[S] + Brc1cc[c][nH]1 | 92.3 |
| C-H | [CH2]Sc1ccc(Br)[nH]1 + hydrogen atom ([H]) | 92.9 |
| C-H | CSc1[c]cc(Br)[nH]1 + hydrogen atom ([H]) | 119.6 |
| C-H | CSc1c[c]c(Br)[nH]1 + hydrogen atom ([H]) | 120.4 |

**COCC=NCC(=O)O**

| bond | radicals formed | enthalpy of homolysis (kcal/mol) |
| --- | --- | --- |
| C-N | COCC=[N] + [CH2]C(=O)O | 69.7 |
| C-O | methoxy radical (C[O]) + [CH2]C=NCC(=O)O | 72.5 |
| C-C | [CH2]N=CCOC + O=[C]O | 79.5 |
| C-H | CO[CH]C=NCC(=O)O + hydrogen atom ([H]) | 80.8 |
| C-H | COCC=N[CH]C(=O)O + hydrogen atom ([H]) | 83.7 |
| C-O | methyl radical ([CH3]) + [O]CC=NCC(=O)O | 84.6 |
| C-C | [CH2]OC + [CH]=NCC(=O)O | 87.2 |
| C-H | [CH2]OCC=NCC(=O)O + hydrogen atom ([H]) | 98.2 |
| C-H | COC[C]=NCC(=O)O + hydrogen atom ([H]) | 98.5 |
| C-O | COCC=NC[C]=O + hydroxyl radical ([OH]) | 109.5 |
| O-H | COCC=NCC([O])=O + hydrogen atom ([H]) | 110.7 |

**Cc1ccc2cccc(C(C)(C)C)c2c1**

| bond | radicals formed | enthalpy of homolysis (kcal/mol) |
| --- | --- | --- |
| C-C | C[C](C)c1cccc2ccc(C)cc12 + methyl radical ([CH3]) | 74.2 |
| C-H | [CH2]c1ccc2cccc(C(C)(C)C)c2c1 + hydrogen atom ([H]) | 88.7 |
| C-C | Cc1ccc2ccc[c]c2c1 + tert-butyl radical (C[C](C)C) | 93.2 |
| C-H | [CH2]C(C)(C)c1cccc2ccc(C)cc12 + hydrogen atom ([H]) | 99.5 |
| C-C | methyl radical ([CH3]) + CC(C)(C)c1cccc2cc[c]cc12 | 103.3 |
| C-H | Cc1[c]c2c(C(C)(C)C)cccc2cc1 + hydrogen atom ([H]) | 107.9 |
| C-H | Cc1ccc2cc[c]c(C(C)(C)C)c2c1 + hydrogen atom ([H]) | 109.8 |
| C-H | Cc1ccc2c[c]cc(C(C)(C)C)c2c1 + hydrogen atom ([H]) | 112.5 |
| C-H | Cc1c[c]c2cccc(C(C)(C)C)c2c1 + hydrogen atom ([H]) | 112.6 |
| C-H | Cc1[c]cc2cccc(C(C)(C)C)c2c1 + hydrogen atom ([H]) | 112.7 |
| C-H | Cc1ccc2[c]ccc(C(C)(C)C)c2c1 + hydrogen atom ([H]) | 113.1 |